# Enthalpies of isomers (calculated, isolated molecules, 298.15 K)

## C3H4Br2F2 (±0.3 kcal/mol)

isomer	relative enthalpy (kcal/mol)
FC(F)[C@@H](Br)CBr	0.0
FC(F)CC(Br)Br	1.0

## C10H16NOP (±0.6 kcal/mol)

isomer	relative enthalpy (kcal/mol)
CN(C)C[P@@](C)c1ccc(O)cc1	40.0
COc1cc(CP(C)C)ccc1N	28.8
CN(C)c1cccc(P(C)(C)=O)c1	0.0
CP(C)COCc1ccc(N)cc1	34.6
COc1ccccc1CNP(C)C	30.1

## C13H18N6O4S (±0.3 kcal/mol)

isomer	relative enthalpy (kcal/mol)
CO[C@@H]1[C@@H](O)[C@H](O)[C@H]1/C(=N/c1ncc[nH]1)Sc1n[nH]c(CCO)n1	0.0
CO[C@@H]1[C@@H](O)[C@@H](O)[C@H]1/C(=N/c1ncc[nH]1)Sc1n[nH]c(CCO)n1	4.7
CO[C@@H]1[C@H](O)[C@@H](O)[C@@H]1/C(=N/c1ncc[nH]1)Sc1n[nH]c(CCO)n1	6.3
CO[C@@H]1[C@@H](O)[C@H](O)[C@@H]1/C(=N\c1ncc[nH]1)Sc1n[nH]c(CCO)n1	9.5

## C9H11NS (±0.2 kcal/mol)

isomer	relative enthalpy (kcal/mol)
C/C(S)=C/c1ccc(N)cc1	0.0
C/C(S)=C\c1ccc(N)cc1	0.9